Electron affinities of radicals (computed, isolated molecules, 298.15 K, ±0.5 kcal/mol)

radical: anion, electron affinity (kcal/mol)
- [NH]c1ccc(-c2ccc(C3CO3)[nH]2)cc1: [NH-]c1ccc(-c2ccc(C3CO3)[nH]2)cc1, 41.4
- C=CNC([CH]C#N)C=C: C=CNC(C=C)[CH-]C#N, 42.5
- [NH]C(C=O)C(=O)OCCO: [NH-]C(C=O)C(=O)OCCO, 42.9
- C=C[N]C(C=C)CC#N: C=C[N-]C(C=C)CC#N, 43.4
- Nc1ccc(C2=CC=C(C3CO3)[N]2)cc1: Nc1ccc(-c2ccc(C3CO3)[n-]2)cc1, 50.9
- N[C](C=O)C(=O)OCCO: N[C-](C=O)C(=O)OCCO, 52.3
- [CH2]C(=O)OC=C(C)O: [CH2-]C(=O)OC=C(C)O, 52.7
- CC(C)(C)[C]1C=CC=CC1=O: CC(C)(C)[c-]1ccccc1=O, 53.7
- NC(C=O)C(=O)OCC[O]: NC(C=O)C(=O)OCC[O-], 56.0